## Conformers of C[C@@H]1[C@H](OC(N)=O)CC[C@@H]1[C@@](C)(c1cnnc(Cl)c1)C(F)F (computed, isolated molecules, atoms numbered as in the SMILES, hydrogens last, from a machine-learned potential, ±0.4 kJ/mol)

conformer: shape, relative energy (kJ/mol)
1: C2-C3-O4-C5 167°; C3-O4-C5-N6 173°; O4-C5-N6-H28 7°; C9-C10-C11-C12 153°; C10-C11-C13-C14 57°; hydrogen bond N6-H···N15 2.23 Å, 0.00
2: C2-C3-O4-C5 74°; C3-O4-C5-N6 -178°; O4-C5-N6-H28 -16°; C9-C10-C11-C12 -171°; C10-C11-C13-C14 68°, 4.89
3: C2-C3-O4-C5 77°; C3-O4-C5-N6 -177°; O4-C5-N6-H28 -16°; C9-C10-C11-C12 -62°; C10-C11-C13-C14 63°, 5.59
4: C2-C3-O4-C5 77°; C3-O4-C5-N6 177°; O4-C5-N6-H28 13°; C9-C10-C11-C12 -60°; C10-C11-C13-C14 -118°, 7.58
5: C2-C3-O4-C5 74°; C3-O4-C5-N6 -179°; O4-C5-N6-H28 -17°; C9-C10-C11-C12 -51°; C10-C11-C13-C14 -165°, 8.91